Tautomers (computed, gas phase, 298.15 K, from a machine-learned potential, ±0.014 eV)

tautomer A: tautomer B, ΔH (A to B) (eV), ΔG (A to B) (eV), B at equilibrium (%)
NCCC=NC=CO: NCCC=NCC=O, -0.025, -0.058, 90
OC=CNCO: O=CCNCO, -0.265, -0.252, >99